Distorted molecules, calculated positions (nm), displacements from the relaxed shape (nm), forces (kJ/mol/nm, ±9) and work on the way back, half of force times distance (kJ/mol). Atoms in the order of the SMILES, hydrogens last

# NC(=O)[C@H]1COC(=O)C1

atom x y z dx dy dz Fx Fy Fz work
N1 -0.0793 0.1344 0.1999 -0.0072 -0.0067 -0.0009 866 6704 -3202 24.1
C2 -0.0458 0.0260 0.1380 0.0021 0.0032 -0.0009 318 -4079 263 6.3
O3 -0.0621 -0.0835 0.1945 0.0030 0.0011 0.0014 382 642 -774 -0.4
C4 0.0097 0.0356 -0.0022 0.0052 0.0032 0.0008 -1180 -5209 658 11.1
C5 0.1444 -0.0436 -0.0185 0.0028 -0.0088 -0.0020 -933 2852 -173 13.7
O6 0.1480 -0.0833 -0.1555 -0.0014 -0.0034 -0.0033 592 -566 970 1.1
C7 0.0248 -0.0990 -0.2048 0.0001 -0.0056 -0.0002 -1314 396 -1790 1.0
O8 0.0084 -0.1329 -0.3210 0.0027 0.0010 -0.0057 -45 313 1956 5.5
C9 -0.0820 -0.0526 -0.0995 -0.0046 -0.0029 0.0022 3320 1373 -668 10.4
H10 -0.1085 0.1419 0.2906 0.0011 0.0025 -0.0032 -812 -461 2383 4.8
H11 -0.0615 0.2335 0.1514 0.0009 0.0050 -0.0018 -539 -3121 1463 9.4
H12 0.0101 0.1320 -0.0284 -0.0008 -0.0040 0.0078 463 3396 -1491 12.8
H13 0.1501 -0.1162 0.0581 0.0019 0.0044 0.0078 -130 -1484 122 2.9
H14 0.2247 0.0258 -0.0003 -0.0003 -0.0068 -0.0010 526 95 -285 0.3
H15 -0.1600 0.0011 -0.1450 -0.0005 -0.0019 0.0041 -851 610 -672 1.7
H16 -0.1183 -0.1385 -0.0546 -0.0023 0.0007 -0.0022 -662 -1460 1239 1.1

Sum of the work: 105.8 kJ/mol. Energy above the relaxed shape: 108.3 kJ/mol

# COC(=O)CC(=S)OCC(=O)O

atom x y z dx dy dz Fx Fy Fz work
C1 -0.2493 0.1698 -0.2786 0.0046 0.0016 -0.0001 -1739 -996 -332 4.8
O2 -0.2261 0.1548 -0.1392 -0.0022 -0.0020 -0.0003 595 564 963 1.4
C3 -0.1038 0.1104 -0.1094 -0.0016 0.0028 0.0030 1403 -1393 -3534 8.4
O4 -0.0263 0.0720 -0.1992 -0.0031 -0.0021 -0.0027 -1273 950 2083 1.8
C5 -0.0734 0.1017 0.0339 0.0062 -0.0013 -0.0032 -6574 1942 1953 24.8
C6 0.0439 0.0408 0.0690 -0.0079 0.0016 -0.0017 5746 -2815 1522 26.2
S7 0.1824 0.1150 0.1237 0.0001 -0.0044 -0.0007 -1188 -139 -416 -0.4
O8 0.0421 -0.0962 0.0535 -0.0017 -0.0040 0.0054 -2084 2581 -1004 6.1
C9 0.1589 -0.1620 0.0661 -0.0005 0.0078 -0.0054 -3365 -5621 2888 28.9
C10 0.1775 -0.1964 0.2135 -0.0024 -0.0028 -0.0059 258 597 3355 11.0
O11 0.1017 -0.1727 0.3083 0.0007 -0.0041 0.0024 1017 -445 -2525 1.8
O12 0.2993 -0.2533 0.2382 0.0002 -0.0010 -0.0019 -194 -134 1446 1.3
H13 -0.2476 0.0689 -0.3223 0.0009 -0.0018 0.0040 309 449 -159 0.6
H14 -0.1797 0.2363 -0.3290 0.0038 0.0008 -0.0022 -54 12 212 0.3
H15 -0.3559 0.2015 -0.2824 -0.0013 -0.0064 0.0011 938 213 -172 1.4
H16 -0.0815 0.2022 0.0827 0.0013 -0.0022 0.0069 223 -667 -687 1.5
H17 -0.1688 0.0464 0.0865 -0.0080 0.0002 0.0039 2132 901 -1247 10.9
H18 0.1410 -0.2653 0.0212 -0.0006 0.0002 -0.0018 299 1238 157 0.1
H19 0.2402 -0.1230 0.0295 -0.0077 -0.0004 0.0002 4097 2397 -2035 16.5
H20 0.3086 -0.2657 0.3398 0.0027 0.0027 0.0048 -545 366 -2465 6.2

Sum of the work: 153.5 kJ/mol. Energy above the relaxed shape: 150.3 kJ/mol

# COC[C@H](CN)CF

atom x y z dx dy dz Fx Fy Fz work
C1 0.2215 0.1176 -0.0668 -0.0060 0.0034 0.0205 2030 -1372 -7498 85.3
O2 0.1064 0.0451 -0.0664 0.0000 0.0000 0.0000 -808 61 1574 0.0
C3 0.0589 0.0633 0.0656 0.0000 0.0000 0.0000 -1068 -478 440 0.0
C4 -0.0764 -0.0034 0.0816 0.0000 0.0000 0.0000 -66 10 128 0.0
C5 -0.0731 -0.1538 0.0550 0.0000 0.0000 0.0000 2 4 19 0.0
N6 -0.0723 -0.1829 -0.0882 0.0000 0.0000 0.0000 1 20 16 0.0
C7 -0.1822 0.0643 -0.0031 0.0000 0.0000 0.0000 31 -6 31 0.0
F8 -0.2004 0.1948 0.0429 0.0000 0.0000 0.0000 1 0 -7 0.0
H9 0.3058 0.0776 -0.0203 0.0000 0.0000 0.0000 942 -560 1604 0.0
H10 0.2145 0.2215 -0.0706 0.0000 0.0000 0.0000 -487 1701 809 0.0
H11 0.2576 0.0974 -0.1903 0.0000 0.0000 0.0000 -518 699 2974 0.0
H12 0.1304 0.0200 0.1367 0.0000 0.0000 0.0000 -15 -9 -22 0.0
H13 0.0501 0.1703 0.0872 0.0000 0.0000 0.0000 -16 -33 -18 0.0
H14 -0.1048 0.0109 0.1863 0.0000 0.0000 0.0000 -33 -15 13 0.0
H15 0.0123 -0.1963 0.1092 0.0000 0.0000 0.0000 -4 -6 3 0.0
H16 -0.1633 -0.1984 0.0972 0.0000 0.0000 0.0000 9 -1 -7 0.0
H17 0.0114 -0.1444 -0.1298 0.0000 0.0000 0.0000 2 -30 -26 0.0
H18 -0.0716 -0.2827 -0.1035 0.0000 0.0000 0.0000 8 8 -10 0.0
H19 -0.2777 0.0126 0.0051 0.0000 0.0000 0.0000 -7 -3 -7 0.0
H20 -0.1529 0.0696 -0.1075 0.0000 0.0000 0.0000 -7 11 -13 0.0

Sum of the work: 85.3 kJ/mol. Energy above the relaxed shape: 100.7 kJ/mol